Electron affinities of radicals, calculated (isolated molecules, 298.15 K, ±2 kJ/mol):

radical: anion; electron affinity (kJ/mol)
COC(=O)[CH]OC(=O)NCC1CC1: COC(=O)[CH-]OC(=O)NCC1CC1; 155
COC(=O)COC(=O)N[CH]C(=O)O: COC(=O)COC(=O)N[CH-]C(=O)O; 174
COC(=O)[CH]OC(=O)NCC=O: COC(=O)[CH-]OC(=O)NCC=O; 174
COC(=O)[CH]OC(=O)NCC(F)(F)F: COC(=O)[CH-]OC(=O)NCC(F)(F)F; 177
COC(=O)[CH]OC(=O)NCC(C)=O: COC(=O)[CH-]OC(=O)NCC(C)=O; 180
COC(=O)COC(=O)N[CH]C(C)=O: COC(=O)COC(=O)N[CH-]C(C)=O; 183
COC(=O)COC(=O)N[CH]C=O: COC(=O)COC(=O)N[CH-]C=O; 185
COC(=O)[CH]OC(=O)NCCO: COC(=O)[CH-]OC(=O)NCCO; 203
[CH2]C(=O)CNC(=O)OCC(=O)OC: [CH2-]C(=O)CNC(=O)OCC(=O)OC; 233
COC(=O)COC(=O)NCC[O]: COC(=O)COC(=O)NCC[O-]; 238
COC(=O)[CH]OC(=O)NCC(=O)O: COC(=O)[CH-]OC(=O)NCC(=O)O; 241
COC(=O)COC(=O)[N]CC1CC1: COC(=O)COC(=O)[N-]CC1CC1; 276
COC(=O)COC(=O)[N]CCO: COC(=O)COC(=O)[N-]CCO; 305
COC(=O)COC(=O)[N]CC(C)=O: COC(=O)COC(=O)[N-]CC(C)=O; 320
COC(=O)COC(=O)[N]CC=O: COC(=O)COC(=O)[N-]CC=O; 322
COC(=O)COC(=O)[N]CC(F)(F)F: COC(=O)COC(=O)[N-]CC(F)(F)F; 328
COC(=O)COC(=O)[N]CC(=O)O: COC(=O)COC(=O)[N-]CC(=O)O; 359
COC(=O)COC(=O)NCC([O])=O: COC(=O)COC(=O)NCC(=O)[O-]; 400